# Enthalpies of homolysis of ClC=CCc1ccccc1, computed (isolated molecules, 298.15 K, from a machine-learned potential, ±0.5 kcal/mol)

bond: radicals formed | enthalpy of homolysis (kcal/mol)
C-Cl: [Cl] + [CH]=CCc1ccccc1 | 95.9
C-C: [CH]=CCl + [CH2]c1ccccc1 | 90.3
C-C: [CH2]C=CCl + [c]1ccccc1 | 87.0
C-H: Cl[C]=CCc1ccccc1 + [H] | 109.2
C-H: ClC=[C]Cc1ccccc1 + [H] | 108.9
C-H: ClC=C[CH]c1ccccc1 + [H] | 77.5
C-H: ClC=CCc1[c]cccc1 + [H] | 112.6
C-H: ClC=CCc1c[c]ccc1 + [H] | 112.5
C-H: ClC=CCc1cc[c]cc1 + [H] | 112.9